Conformers, calculated (gas phase, atoms numbered as in the SMILES, hydrogens last, from a machine-learned potential, ±0.4 kJ/mol):

**C(=C/[C@H]1CC[C@H]2CCCN[C@@H]21)/[C@@H]1CNCN[C@@H]2CCCS[C@H]12**

conformer: shape | relative energy (kJ/mol)
1: C1-C2-C3-C4 149°; C2-C1-C12-C13 -125°; C5 on C6 equatorial; C3 on C11 equatorial; N16 on C17 axial; C12 on C22 equatorial | 0.0
2: C1-C2-C3-C4 128°; C2-C1-C12-C13 -98° | 1.1
3: C1-C2-C3-C4 148°; C2-C1-C12-C13 -129°; C5 on C6 equatorial; C3 on C11 equatorial; N16 on C17 axial; C12 on C22 equatorial | 7.1
4: C1-C2-C3-C4 -56°; C2-C1-C12-C13 -108°; C5 on C6 equatorial; C3 on C11 equatorial; N16 on C17 axial; C12 on C22 equatorial | 10.3
5: C1-C2-C3-C4 100°; C2-C1-C12-C13 131° | 19.7

**C(=C/[C@@H]1CNc2ncncc2C1)/c1ccco1**

1: C1-C2-C3-C4 -88°; C2-C1-C13-C14 -173° | 0.0
2: C1-C2-C3-C4 -152°; C2-C1-C13-C14 175° | 0.5
3: C1-C2-C3-C4 -155°; C2-C1-C13-C14 177° | 1.5
4: C1-C2-C3-C4 -88°; C2-C1-C13-C14 13° | 2.0
5: C1-C2-C3-C4 -146°; C2-C1-C13-C14 -17° | 2.7

**C(=C\[C@@H]1CNc2ncncc2C1)/c1ccco1**

1: C1-C2-C3-C4 -118°; C2-C1-C13-C14 -179° | 0.0
2: C1-C2-C3-C4 124°; C2-C1-C13-C14 -178° | 1.9
3: C1-C2-C3-C4 -119°; C2-C1-C13-C14 180° | 3.0
4: C1-C2-C3-C4 1°; C2-C1-C13-C14 179° | 3.6
5: C1-C2-C3-C4 -118°; C2-C1-C13-C14 1° | 5.9